# Vibrations (computed, gas phase, harmonic)

## C[C@H]1S[C@@H](NC(=O)Nc2[nH]ccc2CCO)[C@]2(F)SC[C@@]12C, C14H20FN3O2S2

Vibrational wavenumbers, cm⁻¹: 15, 22, 41, 58, 75, 91, 94, 132, 154, 162, 166, 185, 207, 217, 225, 257, 261, 275, 282, 308, 318, 327, 348, 353, 363, 392, 420, 436, 456, 491, 514, 536, 546, 573, 583, 617, 639, 653, 658, 667, 671, 695, 721, 728, 768, 817, 841, 847, 852, 870, 891, 922, 937, 949, 966, 1004, 1021, 1032, 1033, 1058, 1069, 1074, 1087, 1103, 1108, 1133, 1160, 1175, 1176, 1189, 1212, 1221, 1234, 1241, 1264, 1270, 1288, 1295, 1342, 1369, 1382, 1385, 1398, 1409, 1410, 1414, 1431, 1480, 1480, 1486, 1497, 1506, 1508, 1512, 1515, 1536, 1552, 1563, 1667, 1742, 3025, 3035, 3040, 3044, 3066, 3081, 3091, 3108, 3109, 3120, 3145, 3157, 3164, 3169, 3245, 3280, 3557, 3612, 3626, 3824
Zero-point energy: 213.2 kcal/mol
Entropy at 298.15 K (vibrations below 60 cm^-1 counted as 60): 642.9 J/(mol K)
Rotational constants (GHz): 0.505, 0.111, 0.106

## C[C@H]1S[C@](O)(C#N)[C@@](CCO)(Oc2nn[nH]n2)[C@]1(F)C(C)(C)C, C13H20FN5O3S

Vibrational wavenumbers, cm⁻¹: 46, 62, 70, 72, 85, 109, 129, 137, 154, 172, 187, 193, 217, 222, 234, 251, 259, 273, 287, 289, 304, 314, 323, 346, 350, 363, 377, 381, 392, 409, 410, 432, 458, 462, 481, 491, 499, 532, 556, 573, 608, 638, 669, 727, 733, 740, 768, 822, 861, 880, 887, 950, 951, 955, 971, 973, 979, 1025, 1033, 1034, 1040, 1046, 1066, 1076, 1085, 1108, 1114, 1143, 1156, 1160, 1170, 1180, 1194, 1252, 1256, 1261, 1264, 1274, 1285, 1322, 1364, 1368, 1385, 1402, 1407, 1410, 1415, 1422, 1439, 1448, 1474, 1491, 1497, 1498, 1504, 1506, 1511, 1515, 1520, 1521, 1535, 1567, 2293, 3044, 3048, 3051, 3053, 3056, 3060, 3097, 3119, 3122, 3124, 3132, 3133, 3147, 3149, 3151, 3158, 3163, 3658, 3776, 3811
Zero-point energy: 216.0 kcal/mol
Entropy at 298.15 K (vibrations below 60 cm^-1 counted as 60): 645.7 J/(mol K)
Rotational constants (GHz): 0.372, 0.230, 0.205

## C[C@H]1S[C@@](O)(C#N)[C@](CCO)(Oc2nn[nH]n2)[C@@]1(F)C(C)(C)C, C13H20FN5O3S

Vibrational wavenumbers, cm⁻¹: 30, 51, 67, 82, 84, 94, 122, 141, 147, 168, 189, 211, 217, 239, 242, 251, 263, 270, 279, 285, 300, 321, 334, 345, 352, 363, 373, 383, 397, 410, 433, 436, 441, 479, 482, 504, 517, 535, 566, 577, 580, 588, 637, 715, 732, 752, 774, 819, 855, 876, 890, 944, 951, 958, 959, 971, 983, 1025, 1034, 1037, 1044, 1046, 1066, 1076, 1079, 1105, 1114, 1125, 1143, 1147, 1159, 1184, 1198, 1238, 1246, 1258, 1274, 1277, 1280, 1304, 1363, 1367, 1372, 1397, 1404, 1409, 1412, 1424, 1430, 1443, 1489, 1493, 1498, 1502, 1505, 1510, 1516, 1520, 1521, 1527, 1545, 1560, 2294, 3046, 3048, 3055, 3060, 3070, 3078, 3095, 3115, 3122, 3122, 3128, 3133, 3135, 3145, 3164, 3166, 3178, 3658, 3780, 3841
Zero-point energy: 216.0 kcal/mol
Entropy at 298.15 K (vibrations below 60 cm^-1 counted as 60): 645.4 J/(mol K)
Rotational constants (GHz): 0.357, 0.241, 0.214

## C[C@H]1S[C@@H]2[C@H](N)[C@H](C(F)F)C[C@H]2[C@@H]1O, C9H15F2NOS

Vibrational wavenumbers, cm⁻¹: 41, 77, 83, 106, 139, 209, 221, 235, 256, 267, 277, 290, 305, 319, 395, 407, 436, 444, 486, 494, 562, 576, 638, 714, 750, 804, 851, 893, 923, 934, 968, 987, 1031, 1034, 1055, 1082, 1096, 1105, 1126, 1138, 1149, 1168, 1182, 1186, 1211, 1227, 1233, 1274, 1289, 1294, 1309, 1319, 1326, 1363, 1369, 1380, 1398, 1404, 1410, 1420, 1440, 1447, 1498, 1503, 1504, 1649, 3019, 3029, 3033, 3038, 3040, 3056, 3062, 3076, 3114, 3118, 3124, 3125, 3492, 3584, 3816
Zero-point energy: 152.1 kcal/mol
Entropy at 298.15 K (vibrations below 60 cm^-1 counted as 60): 488.1 J/(mol K)
Rotational constants (GHz): 1.247, 0.354, 0.295

## C[C@H]1S[C@H]2C[C@H](B(O)O)CO[C@@]2(C)[C@]1(Cl)[C@H](O)S, C10H18BClO4S2

Vibrational wavenumbers, cm⁻¹: 15, 43, 71, 87, 99, 118, 145, 172, 182, 186, 203, 226, 237, 248, 252, 284, 301, 307, 323, 347, 360, 366, 386, 399, 402, 428, 475, 507, 516, 529, 535, 586, 598, 620, 682, 714, 739, 748, 751, 819, 875, 901, 905, 915, 923, 959, 966, 1010, 1022, 1033, 1039, 1052, 1080, 1103, 1116, 1120, 1124, 1136, 1158, 1185, 1211, 1217, 1251, 1253, 1274, 1285, 1311, 1314, 1332, 1359, 1379, 1383, 1394, 1402, 1405, 1410, 1417, 1436, 1486, 1496, 1498, 1503, 1508, 1524, 2721, 3016, 3024, 3036, 3046, 3051, 3065, 3074, 3079, 3104, 3116, 3120, 3133, 3136, 3151, 3810, 3848, 3888
Zero-point energy: 180.3 kcal/mol
Entropy at 298.15 K (vibrations below 60 cm^-1 counted as 60): 587.8 J/(mol K)
Rotational constants (GHz): 0.673, 0.195, 0.188

## C[C@H]1S[C@@H]2C[C@H](B(O)O)CO[C@]2(C)[C@]1(Cl)[C@@H](O)S, C10H18BClO4S2

Vibrational wavenumbers, cm⁻¹: 48, 64, 77, 97, 124, 132, 148, 169, 192, 206, 220, 224, 238, 244, 256, 289, 297, 308, 341, 360, 373, 387, 393, 430, 435, 453, 478, 510, 542, 547, 559, 575, 583, 625, 654, 700, 715, 750, 797, 809, 860, 873, 915, 923, 928, 951, 975, 1012, 1022, 1032, 1044, 1049, 1069, 1088, 1098, 1118, 1129, 1148, 1154, 1179, 1199, 1229, 1240, 1256, 1268, 1276, 1303, 1304, 1331, 1344, 1362, 1371, 1390, 1411, 1416, 1418, 1438, 1461, 1494, 1499, 1501, 1505, 1510, 1531, 2710, 3019, 3027, 3036, 3045, 3062, 3074, 3088, 3095, 3107, 3108, 3118, 3137, 3146, 3159, 3742, 3855, 3857
Zero-point energy: 180.6 kcal/mol
Entropy at 298.15 K (vibrations below 60 cm^-1 counted as 60): 577.1 J/(mol K)
Rotational constants (GHz): 0.539, 0.267, 0.248